Bond lengths and angles, calculated (gas phase, atoms numbered as in the SMILES, hydrogens last)

**O=C[C@@H]1CNC[C@@H]2CC[C@@H](NO)[C@@H]2SC1**

| bond | length (Å) |
| --- | --- |
| O1=C2 | 1.206 |
| C2-C3 | 1.510 |
| C3-C4 | 1.542 |
| C4-N5 | 1.457 |
| N5-C6 | 1.464 |
| C6-C7 | 1.526 |
| C7-C8 | 1.539 |
| C8-C9 | 1.522 |
| C9-C10 | 1.519 |
| C10-N11 | 1.453 |
| N11-O12 | 1.442 |
| C10-C13 | 1.545 |
| C13-S14 | 1.806 |
| S14-C15 | 1.805 |
| C15-C3 | 1.520 |
| C13-C7 | 1.562 |

| angle | value (degrees) |
| --- | --- |
| O1-C2-C3 | 125.0 |
| C2-C3-C4 | 108.8 |
| C2-C3-C15 | 110.5 |
| C4-C3-C15 | 114.9 |
| C3-C4-N5 | 112.8 |
| C4-N5-C6 | 116.5 |
| N5-C6-C7 | 115.0 |
| C6-C7-C8 | 110.4 |
| C6-C7-C13 | 119.1 |
| C8-C7-C13 | 104.1 |
| C7-C8-C9 | 104.9 |
| C8-C9-C10 | 101.8 |
| C9-C10-N11 | 114.9 |
| C9-C10-C13 | 104.5 |

**O=C[C@@H]1CNC[C@@H]2CC[C@@H](NO)[C@H]2SC1**

| bond | length (Å) |
| --- | --- |
| O1=C2 | 1.206 |
| C2-C3 | 1.512 |
| C3-C4 | 1.532 |
| C4-N5 | 1.455 |
| N5-C6 | 1.455 |
| C6-C7 | 1.522 |
| C7-C8 | 1.536 |
| C8-C9 | 1.525 |
| C9-C10 | 1.524 |
| C10-N11 | 1.451 |
| N11-O12 | 1.435 |
| C10-C13 | 1.546 |
| C13-S14 | 1.821 |
| S14-C15 | 1.810 |
| C15-C3 | 1.542 |
| C13-C7 | 1.548 |

| angle | value (degrees) |
| --- | --- |
| O1-C2-C3 | 125.3 |
| C2-C3-C4 | 110.3 |
| C2-C3-C15 | 108.5 |
| C4-C3-C15 | 114.3 |
| C3-C4-N5 | 114.0 |
| C4-N5-C6 | 116.3 |
| N5-C6-C7 | 112.8 |
| C6-C7-C8 | 113.0 |
| C6-C7-C13 | 113.0 |
| C8-C7-C13 | 105.4 |
| C7-C8-C9 | 103.6 |
| C8-C9-C10 | 102.3 |
| C9-C10-N11 | 111.6 |
| C9-C10-C13 | 104.6 |

**O=C[C@@H]1CNC[C@@H]2CC[C@H](NO)[C@@H]2SC1**

| bond | length (Å) |
| --- | --- |
| O1=C2 | 1.206 |
| C2-C3 | 1.512 |
| C3-C4 | 1.524 |
| C4-N5 | 1.457 |
| N5-C6 | 1.464 |
| C6-C7 | 1.519 |
| C7-C8 | 1.544 |
| C8-C9 | 1.531 |
| C9-C10 | 1.532 |
| C10-N11 | 1.459 |
| N11-O12 | 1.441 |
| C10-C13 | 1.538 |
| C13-S14 | 1.809 |
| S14-C15 | 1.816 |
| C15-C3 | 1.535 |
| C13-C7 | 1.559 |

| angle | value (degrees) |
| --- | --- |
| O1-C2-C3 | 125.1 |
| C2-C3-C4 | 110.2 |
| C2-C3-C15 | 108.7 |
| C4-C3-C15 | 114.8 |
| C3-C4-N5 | 112.1 |
| C4-N5-C6 | 114.9 |
| N5-C6-C7 | 111.6 |
| C6-C7-C8 | 113.2 |
| C6-C7-C13 | 115.2 |
| C8-C7-C13 | 104.2 |
| C7-C8-C9 | 105.8 |
| C8-C9-C10 | 103.9 |
| C9-C10-N11 | 114.2 |
| C9-C10-C13 | 101.0 |

**c1noc2c1CCCOCC2**

| bond | length (Å) |
| --- | --- |
| C1:N2 | 1.308 |
| N2:O3 | 1.394 |
| O3:C4 | 1.344 |
| C4:C5 | 1.358 |
| C5-C6 | 1.496 |
| C6-C7 | 1.532 |
| C7-C8 | 1.521 |
| C8-O9 | 1.420 |
| O9-C10 | 1.408 |
| C10-C11 | 1.535 |
| C5:C1 | 1.420 |
| C11-C4 | 1.481 |

| angle | value (degrees) |
| --- | --- |
| N2-C1-C5 | 112.7 |
| C1-N2-O3 | 105.1 |
| N2-O3-C4 | 108.8 |
| O3-C4-C5 | 110.6 |
| O3-C4-C11 | 118.7 |
| C5-C4-C11 | 130.5 |
| C4-C5-C6 | 127.7 |
| C4-C5-C1 | 102.7 |
| C6-C5-C1 | 129.6 |
| C5-C6-C7 | 115.2 |
| C6-C7-C8 | 115.3 |
| C7-C8-O9 | 111.2 |
| C8-O9-C10 | 116.1 |
| O9-C10-C11 | 113.3 |

**C#CC/C=C/C=C\C**

| bond | length (Å) |
| --- | --- |
| C1#C2 | 1.205 |
| C2-C3 | 1.460 |
| C3-C4 | 1.504 |
| C4=C5 | 1.338 |
| C5-C6 | 1.453 |
| C6=C7 | 1.342 |
| C7-C8 | 1.495 |

| angle | value (degrees) |
| --- | --- |
| C1-C2-C3 | 179.4 |
| C2-C3-C4 | 114.5 |
| C3-C4-C5 | 125.6 |
| C4-C5-C6 | 122.6 |
| C5-C6-C7 | 126.2 |
| C6-C7-C8 | 126.8 |

**C#CC/C=C\C=C/C**

| bond | length (Å) |
| --- | --- |
| C1#C2 | 1.205 |
| C2-C3 | 1.464 |
| C3-C4 | 1.504 |
| C4=C5 | 1.342 |
| C5-C6 | 1.453 |
| C6=C7 | 1.343 |
| C7-C8 | 1.495 |

| angle | value (degrees) |
| --- | --- |
| C1-C2-C3 | 179.0 |
| C2-C3-C4 | 111.6 |
| C3-C4-C5 | 126.5 |
| C4-C5-C6 | 126.3 |
| C5-C6-C7 | 125.6 |
| C6-C7-C8 | 127.3 |